**Computed isomers (isolated molecules, 298.15 K)**

C13H22O (±1 kJ/mol)

isomer,ΔH relative to the lowest isomer listed (kJ/mol)
CO[C@@H]1CC[C@@H](C2CC2)[C@H](C2CC2)C1,0.0
CO[C@@H]1CC[C@H](C2CC2)[C@H](C2CC2)C1,3.4
CO[C@@H]1CC[C@@H](C2CC2)[C@@H](C2CC2)C1,3.7
CO[C@@H]1CC[C@H](C2CC2)[C@@H](C2CC2)C1,6.5

C6H11NOS (±0.8 kJ/mol)

isomer,ΔH relative to the lowest isomer listed (kJ/mol)
CC(=O)CN(C)/C=C/S,0.0
CC(=O)CN(C)/C=C\S,5.8

C5H8ClN3O4S (±1 kJ/mol)

isomer,ΔH relative to the lowest isomer listed (kJ/mol)
C[C@@]1(S)[C@@H]([N+](=O)[O-])[C@@H]([N+](=O)[O-])N[C@@H]1Cl,0.0
C[C@]1(S)[C@@H]([N+](=O)[O-])[C@@H]([N+](=O)[O-])N[C@@H]1Cl,1.0
C[C@@]1(S)[C@@H](Cl)N[C@@H]([N+](=O)[O-])[C@H]1[N+](=O)[O-],3.7
C[C@@]1(S)[C@H](Cl)N[C@H]([N+](=O)[O-])[C@@H]1[N+](=O)[O-],7.6

C8H9FO3 (±2 kJ/mol)

isomer,ΔH relative to the lowest isomer listed (kJ/mol)
CC(=O)O[C@@H](CF)c1ccco1,0.0
O=C(CCF)OCc1ccco1,10.0
O=C(CCF)[C@@H](O)c1ccco1,47.3
O=C(CF)C[C@@H](O)c1ccco1,52.2
C=C/C=C(\OC(C)=O)C(=O)CF,58.9
C=C/C=C(/C(=O)CF)C(=O)OC,71.9